# Conformers, calculated (isolated molecules, atoms numbered as in the SMILES, hydrogens last, machine-learned potential, ±0.1 kcal/mol)

## O=C(O)CC(=O)CCl

conformer: shape, energy above the lowest (kcal/mol)
1: O1-C2-O3-H9 0°; O1-C2-C4-C5 -12°; C2-C4-C5-O6 126°; C4-C5-C7-Cl8 -35°, 0.00
2: O1-C2-O3-H9 1°; O1-C2-C4-C5 -158°; C2-C4-C5-O6 -127°; C4-C5-C7-Cl8 22°, 1.42
3: O1-C2-O3-H9 0°; O1-C2-C4-C5 138°; C2-C4-C5-O6 -87°; C4-C5-C7-Cl8 59°, 1.82

## CS(=O)(=O)C/C(=N/O)c1ccncc1

1: C1-S2-C5-C6 68°; S2-C5-C6-N7 -81°; C6-N7-O8-H20 -178°; C5-C6-C9-C10 132°, 0.00
2: C1-S2-C5-C6 -73°; S2-C5-C6-N7 94°; C6-N7-O8-H20 -175°; C5-C6-C9-C10 -53°, 0.68
3: C1-S2-C5-C6 -83°; S2-C5-C6-N7 -112°; C6-N7-O8-H20 180°; C5-C6-C9-C10 -113°, 1.12